Electron affinities of radicals, computed (isolated molecules, 298.15 K, ±0.02 eV):

radical: anion | electron affinity (eV)
CS(=O)(=O)c1cncc(C[NH])c1: CS(=O)(=O)c1cncc(C[NH-])c1 | 1.621
C=CC1CCC[C]1C(=O)O: C=CC1CCC[C-]1C(=O)O | 1.634
COC[C](C=O)OC(F)(F)F: COC[C-](C=O)OC(F)(F)F | 2.435
[CH2]S(=O)(=O)c1cncc(CN)c1: [CH2-]S(=O)(=O)c1cncc(CN)c1 | 2.616
CC(CC1CC1)OC(=O)[CH]C(=O)O: CC(CC1CC1)OC(=O)[CH-]C(=O)O | 3.090
[C]#CCCSSCCCl: [C-]#CCCSSCCCl | 3.342
C=CC1CCCC1C([O])=O: C=CC1CCCC1C(=O)[O-] | 3.452
CC(CC1CC1)OC(=O)CC([O])=O: CC(CC1CC1)OC(=O)CC(=O)[O-] | 3.847